Calculated electron affinities of radicals (gas phase, 298.15 K, ±3 kJ/mol)

radical	anion	electron affinity (kJ/mol)
CCC1([N]C(=O)C2CCC2)COC(NC(C)=O)CC(OC)C1	CCC1([N-]C(=O)C2CCC2)COC(NC(C)=O)CC(OC)C1	319
CCC1(NC(=O)[C]2CCC2)COC(NC(C)=O)CC(OC)C1	CCC1(NC(=O)[C-]2CCC2)COC(NC(C)=O)CC(OC)C1	138
CCC1(NC(=O)C2CCC2)COC([N]C(C)=O)CC(OC)C1	CCC1(NC(=O)C2CCC2)COC([N-]C(C)=O)CC(OC)C1	311
[CH2]C(=O)NC1CC(OC)CC(CC)(NC(=O)C2CCC2)CO1	[CH2-]C(=O)NC1CC(OC)CC(CC)(NC(=O)C2CCC2)CO1	180
CCC1([N]OC=Nc2nnoc2C(=O)OC)CCCC1	CCC1([N-]OC=Nc2nnoc2C(=O)OC)CCCC1	172